Calculated isomers (gas phase, 298.15 K)

C8H10ClN3O (±0.6 kcal/mol):

| isomer | enthalpy above the lowest of these (kcal/mol) |
| --- | --- |
| NC(=O)N[C@H](Cl)c1ccccc1N | 0.0 |
| Nc1ccc(NC(=O)NCCl)cc1 | 8.6 |
| O=C(c1ccn[nH]1)[C@H]1C[C@H](Cl)CN1 | 42.4 |
| NNc1cc(/C=N/O)ccc1CCl | 81.4 |

C5H12O3S (±0.4 kcal/mol):

| isomer | enthalpy above the lowest of these (kcal/mol) |
| --- | --- |
| CC(C)(C)CS(=O)(=O)O | 0.0 |
| C[S@](=O)COCCCO | 40.2 |
| CCCOCS(C)(=O)=O | 24.9 |
| CC(C)COS(C)(=O)=O | 8.2 |

C11H15N7O2S (±0.3 kcal/mol):

| isomer | enthalpy above the lowest of these (kcal/mol) |
| --- | --- |
| CN(/C(=N/c1cnoc1)c1nc(NO)c[nH]1)[C@H]1CCNS1 | 0.2 |
| CN(/C(=N\c1cnoc1)c1nc(NO)c[nH]1)[C@H]1CCNS1 | 0.0 |

C7H8O3 (±0.2 kcal/mol):

| isomer | enthalpy above the lowest of these (kcal/mol) |
| --- | --- |
| O=C/C=C\C(=O)C[C@H]1CO1 | 2.8 |
| O=C/C=C/C(=O)C[C@H]1CO1 | 0.0 |